Conformers (computed, gas phase, atoms numbered as in the SMILES, hydrogens last, ±0.4 kJ/mol)

CC(C)c1cc([C@H](O)[C@@H]2CCSC2)cc(C(C)(C)Br)c1C(F)F

conformer: shape | relative energy (kJ/mol)
1: C1-C2-C4-C5 -66°; C5-C6-C7-O8 -135°; C6-C7-O8-H33 56°; C6-C7-C9-C10 -60°; C14-C15-C16-C17 3° | 0.0
2: C1-C2-C4-C5 69°; C5-C6-C7-O8 -146°; C6-C7-O8-H33 57°; C6-C7-C9-C10 59°; C14-C15-C16-C17 -2° | 3.3
3: C1-C2-C4-C5 64°; C5-C6-C7-O8 44°; C6-C7-O8-H33 56°; C6-C7-C9-C10 -60°; C14-C15-C16-C17 -112° | 14.5
4: C1-C2-C4-C5 60°; C5-C6-C7-O8 -134°; C6-C7-O8-H33 58°; C6-C7-C9-C10 -55°; C14-C15-C16-C17 -116° | 14.8
5: C1-C2-C4-C5 -58°; C5-C6-C7-O8 -152°; C6-C7-O8-H33 55°; C6-C7-C9-C10 -177°; C14-C15-C16-C17 -112° | 18.3

C#CCCC(=O)O[C@H](C=C)CC#C

1: C2-C3-C4-C5 179°; C3-C4-C5-O6 0°; C4-C5-O7-C8 178°; C5-O7-C8-C9 -156°; O7-C8-C9-C10 2° | 0.0
2: C2-C3-C4-C5 -66°; C3-C4-C5-O6 -38°; C4-C5-O7-C8 179°; C5-O7-C8-C9 -155°; O7-C8-C9-C10 3° | 0.9
3: C2-C3-C4-C5 -68°; C3-C4-C5-O6 -32°; C4-C5-O7-C8 178°; C5-O7-C8-C9 -156°; O7-C8-C9-C10 2° | 0.9
4: C2-C3-C4-C5 179°; C3-C4-C5-O6 0°; C4-C5-O7-C8 178°; C5-O7-C8-C9 -156°; O7-C8-C9-C10 126° | 1.5
5: C2-C3-C4-C5 179°; C3-C4-C5-O6 0°; C4-C5-O7-C8 -180°; C5-O7-C8-C9 -159°; O7-C8-C9-C10 -1° | 2.3